Computed vibrations (gas phase, harmonic)

CC(C)[N@]1C[C@H]1S, C5H11NS:

Harmonic vibrations (cm^-1): 89, 126, 196, 199, 224, 259, 304, 358, 378, 471, 493, 711, 755, 877, 908, 937, 965, 986, 1000, 1028, 1081, 1113, 1132, 1177, 1210, 1217, 1267, 1356, 1372, 1379, 1410, 1422, 1490, 1494, 1498, 1504, 1517, 2697, 2939, 3038, 3041, 3106, 3117, 3119, 3122, 3126, 3134, 3216
Zero-point energy: 404.1 kJ/mol
Entropy at 298.15 K (vibrations below 60 cm^-1 counted as 60): 376.8 J/(mol K)
Rotational constants (GHz): 4.319, 1.245, 1.051

CC(=O)NN(C(=O)O)c1cccs1, C7H8N2O3S:

Harmonic vibrations (cm^-1): 43, 54, 70, 89, 98, 154, 172, 236, 322, 344, 346, 413, 472, 479, 496, 535, 552, 573, 592, 614, 696, 700, 750, 765, 771, 828, 845, 869, 913, 1005, 1035, 1060, 1067, 1100, 1164, 1235, 1281, 1321, 1355, 1398, 1412, 1460, 1470, 1480, 1494, 1504, 1582, 1791, 1799, 3055, 3129, 3178, 3222, 3243, 3254, 3588, 3804
Zero-point energy: 402.4 kJ/mol
Entropy at 298.15 K (vibrations below 60 cm^-1 counted as 60): 469.5 J/(mol K)
Rotational constants (GHz): 1.155, 0.563, 0.421

OCC/C=C/c1cccc(CCl)c1, C11H13ClO:

Harmonic vibrations (cm^-1): 12, 21, 55, 76, 109, 112, 166, 246, 272, 297, 329, 340, 386, 435, 443, 494, 544, 602, 623, 702, 732, 769, 805, 838, 879, 909, 912, 924, 930, 974, 992, 998, 1014, 1027, 1094, 1110, 1132, 1172, 1186, 1191, 1207, 1224, 1268, 1297, 1318, 1325, 1346, 1350, 1375, 1381, 1430, 1478, 1484, 1497, 1520, 1524, 1633, 1656, 1704, 3004, 3038, 3094, 3097, 3108, 3137, 3144, 3160, 3177, 3179, 3184, 3204, 3804
Zero-point energy: 563.5 kJ/mol
Entropy at 298.15 K (vibrations below 60 cm^-1 counted as 60): 484.2 J/(mol K)
Rotational constants (GHz): 1.283, 0.274, 0.242

CC(=O)c1nc(SCP(C)C)c(Cl)c(S(C)(=O)=O)c1O, C11H15ClNO4PS2:

Harmonic vibrations (cm^-1): 23, 37, 40, 49, 59, 63, 103, 132, 139, 156, 159, 163, 179, 191, 196, 206, 214, 224, 245, 262, 274, 300, 310, 331, 344, 356, 384, 391, 398, 424, 479, 522, 541, 565, 607, 614, 660, 679, 690, 695, 723, 741, 758, 781, 789, 799, 817, 830, 854, 887, 928, 963, 964, 980, 986, 996, 1051, 1138, 1141, 1193, 1196, 1203, 1272, 1314, 1329, 1340, 1350, 1376, 1390, 1407, 1410, 1419, 1447, 1456, 1465, 1467, 1469, 1472, 1473, 1477, 1482, 1583, 1612, 1707, 3021, 3024, 3039, 3049, 3065, 3109, 3113, 3117, 3121, 3123, 3129, 3163, 3169, 3204, 3298
Zero-point energy: 667.4 kJ/mol
Entropy at 298.15 K (vibrations below 60 cm^-1 counted as 60): 660.7 J/(mol K)
Rotational constants (GHz): 0.379, 0.167, 0.125